Bonds broken and formed (computed, isolated molecules, 298.15 K, bond dissociation enthalpies in kJ/mol, ±2 kJ/mol):

C#CNC(N)=O + O → NC(=O)O + C#CN; broken C-N in C#CNC(N)=O 329.1, O-H in O 496.4; formed C-O in NC(=O)O 457.1, N-H in C#CN 362.9; ΔH 825.5 - 820.0 = 5.5 kJ/mol

C=CC(O)c1cccs1 + Br → C=CBr + OCc1cccs1; broken C-C in C=CC(O)c1cccs1 351.8, Br-H in Br 364.7; formed C-Br in C=CBr 333.9, C-H in OCc1cccs1 345.6; ΔH 716.5 - 679.5 = 37.0 kJ/mol

NC1CCCC(F)O1 + BrBr → FC1CCCC(Br)O1 + NBr; broken C-N in NC1CCCC(F)O1 383.4, Br-Br in BrBr 192.5; formed C-Br in FC1CCCC(Br)O1 288.3, N-Br in NBr 217.8; ΔH 575.9 - 506.1 = 69.8 kJ/mol